**Computed heats of reaction (gas phase, 298.15 K, machine-learned potential, ±3 kJ/mol)**

reaction	type	ΔH (kJ/mol)	Gibbs energy of reaction (kJ/mol)
CSC1C(=O)NC1(Cl)CCl + hydrogen chloride, Cl ⇌ CSC1C(=O)NC1CCl + chlorine, ClCl	reverse of the chlorination of a saturated carbon	121.6	118.5
CSC1(Cl)C(=O)NC1CCl + hydrogen chloride, Cl ⇌ CSC1C(=O)NC1CCl + chlorine, ClCl	reverse of the chlorination of a saturated carbon	117.9	114.3